## Bond strengths (calculated, isolated molecules, 298.15 K, machine-learned potential, ±2 kJ/mol)

### COCC#CCF

| bond | radicals formed | bond dissociation enthalpy (kJ/mol) |
| --- | --- | --- |
| C-O | C[O] + [CH2]C#CCF | 303 |
| C-H | CO[CH]C#CCF + [H] | 348 |
| C-O | [CH3] + [O]CC#CCF | 356 |
| C-H | COCC#C[CH]F + [H] | 372 |
| C-H | [CH2]OCC#CCF + [H] | 406 |
| C-F | [CH2]C#CCOC + [F] | 410 |
| C-C | [CH2]OC + [C]#CCF | 503 |
| C-C | [C]#CCOC + [CH2]F | 515 |

### COC(N)(C#N)CN

| bond | radicals formed | bond dissociation enthalpy (kJ/mol) |
| --- | --- | --- |
| C-C | CO[C](N)C#N + [CH2]N | 299 |
| C-O | C[O] + N#C[C](N)CN | 304 |
| C-N | CO[C](C#N)CN + [NH2] | 330 |
| C-O | [CH3] + N#CC(N)([O])CN | 350 |
| C-N | [CH2]C(N)(C#N)OC + [NH2] | 378 |
| C-H | COC(N)(C#N)[CH]N + [H] | 389 |
| C-H | [CH2]OC(N)(C#N)CN + [H] | 412 |
| N-H | COC(N)(C#N)C[NH] + [H] | 427 |
| N-H | COC([NH])(C#N)CN + [H] | 431 |
| C-C | CO[C](N)CN + [C]#N | 469 |

### NS(=O)(=O)c1ncon1

| bond | radicals formed | bond dissociation enthalpy (kJ/mol) |
| --- | --- | --- |
| N-S | [NH2] + O=[S](=O)c1ncon1 | 340 |
| C-S | N[S](=O)=O + [c]1ncon1 | 347 |
| N-H | [NH]S(=O)(=O)c1ncon1 + [H] | 459 |
| C-H | NS(=O)(=O)c1n[c]on1 + [H] | 502 |

### O=CC=CC=CC1CC1

| bond | radicals formed | bond dissociation enthalpy (kJ/mol) |
| --- | --- | --- |
| C-H | O=CC=CC=C[C]1CC1 + [H] | 372 |
| C-H | O=[C]C=CC=CC1CC1 + [H] | 378 |
| C-H | O=CC=C[C]=CC1CC1 + [H] | 415 |
| C-C | [CH]=O + [CH]=CC=CC1CC1 | 419 |
| C-H | O=CC=[C]C=CC1CC1 + [H] | 428 |
| C-H | O=CC=CC=[C]C1CC1 + [H] | 449 |
| C-H | O=CC=CC=CC1[CH]C1 + [H] | 453 |
| C-C | [CH]=CC=CC=O + [CH]1CC1 | 468 |
| C-H | O=C[C]=CC=CC1CC1 + [H] | 474 |
| C-C | [CH]=CC=O + [CH]=CC1CC1 | 496 |